Bond dissociation enthalpy by substituent (computed, isolated molecules, 298.15 K, from a machine-learned potential, ±2 kJ/mol):

substituent: molecule; product; bond dissociation enthalpy (kJ/mol)
chloro: N#CN1CCN(Cl)CC1; N#CN1[CH]CN(Cl)CC1 + [H]; 398.8
acetyl: CC(=O)N1CCN(C#N)CC1; CC(=O)N1C[CH]N(C#N)CC1 + [H]; 399.2
carbamoyl: N#CN1CCN(C(N)=O)CC1; N#CN1[CH]CN(C(N)=O)CC1 + [H]; 400.0
amino: N#CN1CCN(N)CC1; N#CN1[CH]CN(N)CC1 + [H]; 400.1
hydroxy: N#CN1CCN(O)CC1; N#CN1[CH]CN(O)CC1 + [H]; 400.5
bromo: N#CN1CCN(Br)CC1; N#CN1[CH]CN(Br)CC1 + [H]; 400.6
vinyl: C=CN1CCN(C#N)CC1; C=CN1C[CH]N(C#N)CC1 + [H]; 400.7
aminomethyl: N#CN1CCN(CN)CC1; N#CN1[CH]CN(CN)CC1 + [H]; 401.0
methyl: CN1CCN(C#N)CC1; CN1C[CH]N(C#N)CC1 + [H]; 401.2
cyclopropyl: N#CN1CCN(C2CC2)CC1; N#CN1[CH]CN(C2CC2)CC1 + [H]; 401.2
hydroxymethyl: N#CN1CCN(CO)CC1; N#CN1[CH]CN(CO)CC1 + [H]; 401.2
methoxycarbonyl: COC(=O)N1CCN(C#N)CC1; COC(=O)N1C[CH]N(C#N)CC1 + [H]; 401.3
benzyl: N#CN1CCN(Cc2ccccc2)CC1; N#CN1[CH]CN(Cc2ccccc2)CC1 + [H]; 401.4
phenyl: N#CN1CCN(c2ccccc2)CC1; N#CN1[CH]CN(c2ccccc2)CC1 + [H]; 401.6
acetoxy: CC(=O)ON1CCN(C#N)CC1; CC(=O)ON1C[CH]N(C#N)CC1 + [H]; 401.7
ethynyl: C#CN1CCN(C#N)CC1; C#CN1C[CH]N(C#N)CC1 + [H]; 401.9
cyano: N#CN1CCN(C#N)CC1; N#CN1[CH]CN(C#N)CC1 + [H]; 402.2
trifluoromethyl: N#CN1CCN(C(F)(F)F)CC1; N#CN1[CH]CN(C(F)(F)F)CC1 + [H]; 402.5
carboxy: N#CN1CCN(C(=O)O)CC1; N#CN1[CH]CN(C(=O)O)CC1 + [H]; 402.5
methylthio: CSN1CCN(C#N)CC1; CSN1C[CH]N(C#N)CC1 + [H]; 405.7

2-hydroxyethyl: CC(=O)OC(CCCO)C1CC1; [CH2]C(=O)OC(CCCO)C1CC1 + [H]; 409.3
H: CC(=O)OC(C)C1CC1; [CH2]C(=O)OC(C)C1CC1 + [H]; 412.2
cyclobutyl: CC(=O)OC(CC1CCC1)C1CC1; [CH2]C(=O)OC(CC1CCC1)C1CC1 + [H]; 412.4
cyano: CC(=O)OC(CC#N)C1CC1; [CH2]C(=O)OC(CC#N)C1CC1 + [H]; 412.4
nitro: CC(=O)OC(C[N+](=O)[O-])C1CC1; [CH2]C(=O)OC(C[N+](=O)[O-])C1CC1 + [H]; 412.9
trifluoromethyl: CC(=O)OC(CC(F)(F)F)C1CC1; [CH2]C(=O)OC(CC(F)(F)F)C1CC1 + [H]; 413.0
chloromethyl: CC(=O)OC(CCCl)C1CC1; [CH2]C(=O)OC(CCCl)C1CC1 + [H]; 418.2

carbamoyl: Cc1cccc(C(N)=O)c1; Cc1cc[c]c(C(N)=O)c1 + [H]; 464.8
methylthio: CSc1cccc(C)c1; CSc1[c]ccc(C)c1 + [H]; 466.6
tert-butyl: Cc1cccc(C(C)(C)C)c1; Cc1cc[c]c(C(C)(C)C)c1 + [H]; 466.7
acetyl: CC(=O)c1cccc(C)c1; CC(=O)c1[c]ccc(C)c1 + [H]; 469.1
cyclopropyl: Cc1cccc(C2CC2)c1; Cc1cc[c]c(C2CC2)c1 + [H]; 470.0
vinyl: C=Cc1cccc(C)c1; C=Cc1[c]ccc(C)c1 + [H]; 470.5
aminomethyl: Cc1cccc(CN)c1; Cc1cc[c]c(CN)c1 + [H]; 471.6
ethyl: CCc1cccc(C)c1; CCc1[c]ccc(C)c1 + [H]; 471.8
methyl: Cc1cccc(C)c1; Cc1[c]ccc(C)c1 + [H]; 472.0
phenyl: Cc1cccc(-c2ccccc2)c1; Cc1cc[c]c(-c2ccccc2)c1 + [H]; 472.1
benzyl: Cc1cccc(Cc2ccccc2)c1; Cc1cc[c]c(Cc2ccccc2)c1 + [H]; 472.1
H: Cc1ccccc1; Cc1cc[c]cc1 + [H]; 472.4
amino: Cc1cccc(N)c1; Cc1cc[c]c(N)c1 + [H]; 474.7
formyl: Cc1cccc(C=O)c1; Cc1cc[c]c(C=O)c1 + [H]; 474.9
methoxycarbonyl: COC(=O)c1cccc(C)c1; COC(=O)c1[c]ccc(C)c1 + [H]; 476.8
bromo: Cc1cccc(Br)c1; Cc1cc[c]c(Br)c1 + [H]; 478.4
methylsulfonyl: Cc1cccc(S(C)(=O)=O)c1; Cc1cc[c]c(S(C)(=O)=O)c1 + [H]; 480.0
chloro: Cc1cccc(Cl)c1; Cc1cc[c]c(Cl)c1 + [H]; 480.1
cyano: Cc1cccc(C#N)c1; Cc1cc[c]c(C#N)c1 + [H]; 480.3
nitro: Cc1cccc([N+](=O)[O-])c1; Cc1cc[c]c([N+](=O)[O-])c1 + [H]; 484.5